# Bonds broken and formed, calculated (gas phase, 298.15 K, bond dissociation enthalpies in kJ/mol, from a machine-learned potential, ±3 kJ/mol)

C#CCNC(=O)Cc1ccc(C#N)cc1 + N → C#CCNN + N#Cc1ccc(CC=O)cc1
Broken: N-C in C#CCNC(=O)Cc1ccc(C#N)cc1 409, N-H in N 449
Formed: N-N in C#CCNN 278, C-H in N#Cc1ccc(CC=O)cc1 373
ΔH = 858 - 651 = 207 kJ/mol